Computed reaction enthalpies from bond strengths (isolated molecules, 298.15 K, bond dissociation enthalpies in kcal/mol, ±0.6 kcal/mol)

C=CC(=C)C(=O)O + chlorine, ClCl -> O=C(O)Cl + C=CC(=C)Cl
Broken: C-C in C=CC(=C)C(=O)O 92.2, Cl-Cl in chlorine, ClCl 57.8
Formed: C-Cl in O=C(O)Cl 84.1, C-Cl in C=CC(=C)Cl 86.2
ΔH = 150.0 - 170.3 = -20.3 kcal/mol

NCC1CCN([N+](=O)[O-])C(=O)C1 + ammonia, N -> N[N+](=O)[O-] + NCC1CCNC(=O)C1
Broken: N-N in NCC1CCN([N+](=O)[O-])C(=O)C1 45.1, N-H in ammonia, N 107.2
Formed: N-N in N[N+](=O)[O-] 51.5, N-H in NCC1CCNC(=O)C1 107.2
ΔH = 152.3 - 158.7 = -6.4 kcal/mol

CC(C)CNC(=O)C(N)C(C)C + hydrogen chloride, Cl -> CC(C)CNC(=O)C(N)C(C)(C)Cl + hydrogen, [H][H]
Broken: C-H in CC(C)CNC(=O)C(N)C(C)C 98.5, Cl-H in hydrogen chloride, Cl 103.0
Formed: C-Cl in CC(C)CNC(=O)C(N)C(C)(C)Cl 86.1, H-H in hydrogen, [H][H] 104.1
ΔH = 201.5 - 190.2 = 11.3 kcal/mol

CC(C)(C)CNc1cccc(-c2ccccc2)c1 + chloromethane, CCl -> neopentane, CC(C)(C)C + ClCNc1cccc(-c2ccccc2)c1
Broken: C-C in CC(C)(C)CNc1cccc(-c2ccccc2)c1 78.0, C-Cl in chloromethane, CCl 83.6
Formed: C-C in neopentane, CC(C)(C)C 87.6, C-Cl in ClCNc1cccc(-c2ccccc2)c1 78.9
ΔH = 161.6 - 166.5 = -4.9 kcal/mol